## Reaction enthalpies from bond strengths (computed, isolated molecules, 298.15 K, bond dissociation enthalpies in kJ/mol, machine-learned potential, ±2 kJ/mol)

C=CCN=CC=CC1CO1 + N → NC1CO1 + C=CC=NCC=C; broken C-C in C=CCN=CC=CC1CO1 456, N-H in N 449; formed C-N in NC1CO1 408, C-H in C=CC=NCC=C 468; ΔH 905 - 876 = 29 kJ/mol